Proton affinities (computed, gas phase, 298.15 K, ±0.02 eV)

**O=CC(CO)CC(=O)O**

| ion formed | atom | proton affinity (eV) |
| --- | --- | --- |
| O=CC(CO)CC(O)=[OH+] | O | 9.052 |
| O=CC(C[OH2+])CC(=O)O | O | 8.990 |

**CSc1cccc2cc(F)[nH]c12**

| ion formed | atom | proton affinity (eV) |
| --- | --- | --- |
| C[SH+]c1cccc2cc(F)[nH]c12 | S | 8.615 |